Vibrations of O=C(CBr)OCC(F)(F)F, C4H4BrF3O2 (computed, isolated molecules, harmonic):

Frequencies (harmonic, cm-1): 20, 42, 52, 116, 128, 213, 245, 324, 363, 452, 540, 549, 577, 645, 701, 786, 863, 901, 968, 982, 1084, 1148, 1206, 1213, 1241, 1296, 1321, 1340, 1458, 1475, 1500, 1812, 3090, 3128, 3152, 3210
Zero-point energy: 228 kJ/mol
Entropy at 298.15 K (vibrations below 60 cm^-1 counted as 60): 433.0 J/(mol K)
Rotational constants (GHz): 1.944, 0.370, 0.339